Car of single atoms of C and N, C13N12, calculated:

Start (Å):
C (-3.29, 0.05, 0.03); N (-1.88, 0.11, -0.09); C (-0.62, 0.08, -0.02); N (0.87, 0.07, -0.05); C (2.14, 0.05, 0.12); N (3.52, 0.09, -0.09); C (4.70, 0.27, -0.01); N (4.69, 1.66, -0.03); C (3.47, 1.81, 0.06); N (2.30, 1.97, -0.08); C (1.64, 3.29, -0.05); N (0.57, 3.69, -0.08); C (-0.73, 3.71, -0.02); N (-2.03, 3.53, 0.09); C (-2.75, 2.14, 0.02); N (-3.77, 2.01, 0.01); C (-4.61, 1.35, 0.04); N (-1.42, -1.40, -0.05); C (-4.05, -1.39, -0.04); N (-3.56, -2.31, 0.03); C (-2.07, -2.60, -0.05); N (4.07, -1.40, -0.03); C (1.55, -1.27, 0.01); N (2.26, -2.50, 0.03); C (3.39, -2.60, 0.09)

Relaxed: C13N12
Energy released: 3921 kJ/mol, ±2%

Heated to 2200 K, 1.5 ps at each temperature: C10N10 and C3N2

* * *

Snake of single atoms of Cl and Na, Na5Cl7:

Start (Å):
Cl (0.04, -0.07, -0.02); Cl (1.43, 2.37, 0.11); Cl (3.57, 3.60, -0.05); Na (5.53, 1.81, 0.07); Cl (6.99, -0.39, 0.06); Na (8.71, -2.70, -0.06); Cl (10.90, -3.51, -0.07); Na (12.77, -1.57, -0.01); Na (14.27, 0.75, 0.10); Cl (15.98, 2.88, -0.04); Cl (18.19, 3.31, 0.04); Na (19.93, 1.14, 0.08)

Relaxed: Na5Cl7
Energy released: 955 kJ/mol, ±2%

Relaxed positions (Å):
Cl (7.12, 0.29, 1.72); Cl (8.23, 1.23, 0.18); Cl (9.61, 2.22, -1.68); Na (11.12, 0.31, -0.60); Cl (10.19, -2.10, -0.75); Na (7.60, -1.60, -0.27); Cl (6.71, -3.81, -1.15); Na (9.11, -4.25, -1.61); Na (10.95, 3.87, -0.13); Cl (12.63, 1.91, 0.76); Cl (11.79, 5.68, 1.47); Na (13.25, 3.85, 2.29)

Heated to 2200 K, 1.5 ps at each temperature: Na3Cl4, Na2Cl and Cl2 (chlorine)

* * *

Spring of single atoms of Si, Si25:

Start (Å):
Si (3.34, 0.02, 0.01); Si (2.66, 2.06, 0.61); Si (0.91, 3.08, 0.95); Si (-1.18, 3.08, 1.27); Si (-2.75, 1.74, 1.68); Si (-3.26, -0.27, 2.28); Si (-2.40, -2.26, 2.62); Si (-0.58, -3.21, 2.99); Si (1.37, -2.94, 3.54); Si (2.83, -1.55, 3.96); Si (3.33, 0.58, 4.41); Si (2.11, 2.43, 4.80); Si (0.35, 3.25, 5.41); Si (-1.77, 2.73, 5.83); Si (-3.07, 1.20, 6.21); Si (-3.28, -0.84, 6.59); Si (-1.92, -2.57, 7.03); Si (-0.09, -3.27, 7.48); Si (1.85, -2.57, 7.90); Si (3.19, -0.93, 8.49); Si (3.09, 1.05, 8.89); Si (1.93, 2.80, 9.36); Si (-0.12, 3.23, 9.70); Si (-2.16, 2.50, 10.27); Si (-3.31, 0.81, 10.74)

Relaxed: Si25
Energy released: 786 kcal/mol, ±2%

Relaxed positions (Å):
Si (4.39, -0.10, 4.01); Si (2.33, 0.96, 4.30); Si (1.12, 4.36, 3.64); Si (1.18, 2.15, 2.61); Si (-2.94, 2.66, 3.79); Si (-2.33, 0.36, 3.89); Si (-3.06, -1.91, 3.88); Si (-1.04, -3.01, 4.25); Si (0.84, -1.70, 3.82); Si (2.72, -1.29, 5.26); Si (4.10, 1.71, 5.72); Si (2.35, 3.27, 5.38); Si (-0.57, 2.88, 4.39); Si (-0.10, 0.43, 3.38); Si (-3.28, 1.61, 5.89); Si (-1.35, 0.04, 6.11); Si (-2.59, -2.21, 6.14); Si (-1.02, -3.96, 6.45); Si (0.12, -1.81, 6.21); Si (2.08, -1.46, 7.56); Si (1.99, 0.75, 6.76); Si (1.75, 3.04, 7.69); Si (-0.08, 2.13, 6.59); Si (-1.98, 1.53, 7.93); Si (-3.55, -0.27, 7.35)

* * *

Table of single atoms of Si, Si22:

Start (Å):
Si (-5.01, -3.34, 0.00); Si (-2.64, -3.25, 0.06); Si (-0.26, -3.40, 0.02); Si (2.17, -3.30, 0.02); Si (4.56, -3.42, 0.02); Si (5.05, -1.40, -0.01); Si (5.04, 0.93, 0.09); Si (4.89, 3.39, -0.04); Si (2.65, 3.47, -0.09); Si (0.18, 3.47, 0.11); Si (-2.14, 3.32, -0.01); Si (-4.46, 3.32, 0.02); Si (-4.92, 1.50, -0.02); Si (-4.99, -0.88, -0.02); Si (-4.98, -3.28, -2.51); Si (-4.97, -3.34, -4.98); Si (-5.03, 3.39, -2.57); Si (-4.92, 3.41, -5.01); Si (4.92, -3.44, -2.52); Si (4.99, -3.39, -5.11); Si (4.99, 3.39, -2.48); Si (5.00, 3.31, -5.09)

Relaxed: Si22
Energy released: 3076 kJ/mol, ±2%